Electron affinities of radicals, computed (isolated molecules, 298.15 K, ±0.02 eV)

radical	anion	electron affinity (eV)
COC(=O)[C]1CCN(C#N)C1	COC(=O)[C-]1CCN(C#N)C1	2.069
COC(=O)C1=CC(SC)=N[N]1	COC(=O)c1cc(SC)n[n-]1	3.166